# Calculated geometry (gas phase, Å, at the energy minimum)

50
C15H28N2O4S
H 0.164 -1.777 1.109
H -1.316 1.381 4.639
O 0.438 -1.236 -4.146
C -0.525 0.273 1.391
C -1.320 1.528 3.556
H -3.166 2.579 3.729
O 2.546 -1.800 -2.965
H 1.388 0.488 -0.511
H 4.903 -1.683 -1.414
H -2.920 -0.842 -0.918
H -0.179 1.253 1.035
H 2.642 0.928 -2.469
H 1.179 -3.045 -1.204
H 5.567 -0.107 -0.889
H -0.730 1.441 -1.052
C -0.614 0.332 2.927
H 2.551 0.646 -4.228
S 1.380 -0.959 -3.092
H -3.370 0.915 3.227
H -0.726 2.427 3.368
H 1.339 -0.689 1.796
H -3.878 0.732 0.605
H -1.927 2.899 1.444
H -1.091 -0.594 3.265
O 2.834 -2.344 0.111
H -2.728 1.576 -0.382
H 0.401 0.313 3.331
C -2.864 1.140 0.608
H 1.144 1.370 -3.365
C -1.911 -0.060 0.786
C 4.900 -0.923 -0.637
C 0.444 -1.168 -1.489
H 5.175 -1.368 0.315
C -2.798 2.265 1.636
H -1.340 -0.950 -2.563
N 0.286 -2.588 -1.344
C -1.907 -0.892 -0.511
C -0.940 -0.513 -1.646
N -0.775 0.916 -1.915
C 1.983 0.690 -3.300
H -2.381 -0.714 1.527
C -2.744 1.802 3.089
H -3.670 2.903 1.481
C 1.248 -0.577 -0.322
C 0.556 -0.762 1.040
H -0.159 -2.983 -2.165
H -1.577 1.265 -2.423
O 3.591 -0.339 -0.555
H -1.724 -1.940 -0.277
C 2.624 -1.209 -0.236

Structure: COC(=O)[C@@H]1C[C@@H]2CCCCC[C@H]2C[C@@H](N)[C@@]1(N)S(C)(=O)=O

50
C15H28N2O4S
H -2.090 -1.058 0.633
H 0.743 -3.794 -3.513
H -0.875 -4.493 -1.979
H -4.880 1.199 1.644
O -3.367 1.216 0.219
O 0.728 3.202 -1.281
H -1.864 -2.925 -0.257
O -1.419 3.533 -0.090
C 0.654 -3.134 -2.648
H -4.522 2.780 0.925
H -0.756 -0.896 1.757
H 1.411 -0.384 1.942
H 1.327 0.768 -0.830
H -1.202 0.901 -0.658
C -0.687 -3.417 -1.968
H 1.280 -2.478 0.930
H -1.481 -2.963 -2.566
H -0.221 -0.988 -1.216
H 2.871 -0.527 1.001
H 1.743 -4.155 -1.078
O -2.443 1.786 2.177
H -5.337 1.527 -0.052
N 2.601 1.846 0.483
C -0.806 -2.928 -0.523
C 1.260 -1.665 0.195
C 1.786 -0.423 0.921
C -2.332 1.355 1.053
C 0.198 1.557 0.821
C -4.608 1.715 0.727
N 0.328 1.692 2.234
C 2.218 -2.049 -0.935
H -0.500 2.064 2.677
H 2.743 -3.531 -2.368
C -1.072 0.789 0.421
H 3.471 1.333 0.499
H -0.331 -3.646 0.149
H 3.208 -2.182 -0.492
H 2.655 2.503 -0.285
C 0.735 4.426 1.020
H 1.764 4.148 1.224
C -1.055 -0.723 0.721
C 1.486 0.918 0.241
H 0.685 5.346 0.442
H 0.660 -2.117 -3.049
H 1.180 2.170 2.487
S -0.013 3.221 -0.042
H 0.150 4.518 1.930
C 1.877 -3.298 -1.746
H 2.304 -1.204 -1.629
C -0.204 -1.535 -0.266

Structure: COC(=O)[C@@H]1C[C@@H]2CCCCC[C@H]2C[C@H](N)[C@@]1(N)S(C)(=O)=O

21
C7H9NO4
H -1.144 2.359 -1.199
O 1.032 -1.053 1.247
H 2.214 1.317 -1.095
C -0.346 1.341 0.479
H -2.963 1.035 -0.024
C -2.355 0.612 -0.822
H -0.348 0.856 -1.620
O -0.982 1.452 1.497
O 1.759 1.946 -0.517
H 0.831 -2.931 1.951
C 1.175 1.185 0.500
H -2.893 0.718 -1.762
O 2.087 -0.662 -0.705
H 0.581 -2.779 0.193
C -2.159 -0.814 -0.554
H 1.527 1.489 1.486
C 1.189 -2.471 1.039
H 2.234 -2.706 0.864
C -1.004 1.323 -0.887
C 1.496 -0.288 0.280
N -1.930 -1.929 -0.350

Structure: COC(=O)[C@@H](O)C(=O)CCC#N

30
C14H15N
C 1.538 0.760 -1.000
C -1.780 -0.896 -0.475
C -2.855 -1.970 2.985
C -4.082 -2.499 2.910
H -4.625 -2.574 1.979
H 0.888 2.120 -3.304
C -2.066 -1.423 1.879
C -2.536 -1.419 0.537
H 1.392 0.464 -3.689
C -0.023 -0.336 1.110
H 1.630 0.240 2.372
C 3.288 2.315 -1.657
H 3.813 2.628 -2.555
H 4.035 1.950 -0.957
C 1.738 1.426 -3.315
H -2.155 -0.901 -1.491
H -0.119 0.206 -2.256
H -3.506 -1.837 0.311
H -2.374 -1.926 3.956
C 0.288 0.217 -1.256
H 2.486 1.802 -4.008
C 2.003 0.759 0.347
N 2.349 1.267 -2.013
C -0.825 -0.884 2.137
H -4.573 -2.871 3.796
C 1.250 0.229 1.358
C -0.498 -0.337 -0.222
H -0.447 -0.874 3.153
H 2.796 3.190 -1.216
H 2.970 1.175 0.583

Structure: C=Cc1ccc2cc(N(C)C)ccc2c1

22
C7H13ClS
H -1.644 2.266 0.787
C -1.364 1.573 0.008
H -1.516 -0.442 1.818
H 0.107 2.997 -0.865
C 0.012 0.969 0.057
H -0.426 1.676 -1.999
H -2.165 0.947 -0.358
C 1.564 -0.631 -1.104
H 0.858 -1.200 1.533
C -1.244 -1.434 1.469
H 2.887 1.066 -0.089
S 3.047 -0.262 -0.120
H -1.264 -2.129 2.302
H 1.692 -1.669 -1.411
C 0.228 -0.459 -0.381
H 0.642 1.293 0.876
C 0.102 -1.442 0.780
C -0.315 2.010 -0.977
H -0.546 -0.701 -1.117
H 0.314 -2.454 0.428
Cl -2.559 -1.955 0.364
H 1.590 -0.017 -2.002

Structure: SC[C@@H](CCCl)C1CC1

27
C10H15NO
H 1.808 -3.198 -0.194
H -1.362 2.725 0.074
C 0.233 0.449 0.419
H 0.152 2.239 1.605
C -1.173 0.564 -0.163
H -0.644 -0.212 -2.133
C -1.101 0.668 -1.692
H 0.996 -3.261 -1.773
C 1.103 -0.613 0.102
C 1.538 -2.625 -1.082
H 2.443 -2.251 -1.562
H -0.524 1.545 -1.987
O 0.653 -1.566 -0.760
H -2.884 1.854 -0.091
H -2.007 1.794 1.435
C 2.374 -0.658 0.669
C -2.011 -0.654 0.245
C 2.032 1.266 1.822
H -2.109 0.775 -2.095
H -2.087 -0.718 1.331
H -1.583 -1.579 -0.128
H 2.417 2.007 2.509
H 3.052 -1.466 0.436
C -1.889 1.812 0.352
H -3.020 -0.551 -0.158
C 0.746 1.391 1.304
N 2.846 0.262 1.518

Structure: COc1cnccc1C(C)(C)C